Computed enthalpies of isomers (gas phase, 298.15 K):

C18H23ClN4S (±1.4 kJ/mol)

isomer	enthalpy above the lowest of these (kJ/mol)
C#CC[C@](C)(CC#Cc1nc[nH]n1)[C@]1(NC[C@H]2CCCS2)C[C@@H]1Cl	16
C#CC[C@](C)(CC#Cc1nc[nH]n1)[C@]1(NC[C@@H]2CCCS2)C[C@H]1Cl	0
C#CC[C@](C)(CC#Cc1nc[nH]n1)[C@]1(NC[C@H]2CCCS2)C[C@H]1Cl	9
C#CC[C@](C)(CC#Cc1nc[nH]n1)[C@]1(NC[C@@H]2CCCS2)C[C@@H]1Cl	12

C6H12O4 (±1.9 kJ/mol)

isomer	enthalpy above the lowest of these (kJ/mol)
OCCOCOC[C@H]1CO1	254
COC[C@H](O)C(=O)CCO	115
CC(C)[C@H](O)C(=O)OCO	0

C11H17N3O2 (±1.1 kJ/mol)

isomer	enthalpy above the lowest of these (kJ/mol)
N#C[C@H]1CNCN[C@H]1OC(=O)C1CCCC1	0
N#C[C@H]1CNCN[C@@H]1OC(=O)C1CCCC1	7

C6H11NOS (±0.8 kJ/mol)

isomer	enthalpy above the lowest of these (kJ/mol)
CS[C@H]1CC[C@@H](N)C1=O	0
CS[C@H]1CC[C@H](N)C1=O	3

C10H13NO4S (±3 kJ/mol)

isomer	enthalpy above the lowest of these (kJ/mol)
CS(=O)(=O)COC(=O)[C@H](N)c1ccccc1	66
CS(=O)(=O)COC(=O)NCc1ccccc1	27
O=C(O)CNS(=O)(=O)CCc1ccccc1	0
CS(=O)(=O)[C@H](N)C(=O)OCc1ccccc1	51
O=C(O)CS(=O)(=O)NCCc1ccccc1	8
C[S@](=O)COC(=O)OCc1ccc(N)cc1	90
CS(=O)(=O)CNC(=O)OCc1ccccc1	9
CC(=O)OCS(=O)(=O)NCc1ccccc1	46
COC(=O)CNS(=O)(=O)Cc1ccccc1	36
COC(=O)CS(=O)(=O)NCc1ccccc1	44
CS(=O)(=O)[C@H](NCc1ccccc1)C(=O)O	39
CC(=O)OCNS(=O)(=O)Cc1ccccc1	11

C7H7NO2 (±0.8 kJ/mol)

isomer	enthalpy above the lowest of these (kJ/mol)
CC#C/C=C/C=C/[N+](=O)[O-]	1
CC#C/C=C/C=C\[N+](=O)[O-]	10
CC#C/C=C\C=C\[N+](=O)[O-]	0
CC#C/C=C\C=C/[N+](=O)[O-]	9